A relaxed molecule, calculated positions (Å). Atoms in the order of the SMILES, hydrogens last

**C[Si](C)(C)[C@@H]1CC[C@H]([N+](=O)[O-])C1=O**

atom x y z
C1 0.452 -2.685 -1.179
Si2 -0.319 -0.995 -0.991
C3 -1.767 -1.080 0.181
C4 -0.841 -0.325 -2.644
C5 1.052 0.132 -0.277
C6 1.474 -0.227 1.158
C7 0.624 0.692 2.053
C8 0.588 1.993 1.275
N9 -0.608 2.837 1.534
O10 -1.698 2.284 1.482
O11 -0.427 4.022 1.755
C12 0.607 1.563 -0.208
O13 0.311 2.295 -1.117
H14 0.792 -3.087 -0.223
H15 1.307 -2.656 -1.855
H16 -0.274 -3.387 -1.591
H17 -2.172 -0.091 0.399
H18 -2.562 -1.678 -0.268
H19 -1.496 -1.553 1.126
H20 0.003 -0.269 -3.333
H21 -1.599 -0.972 -3.090
H22 -1.257 0.678 -2.550
H23 1.863 0.055 -1.004
H24 1.314 -1.275 1.408
H25 2.535 -0.018 1.311
H26 -0.391 0.309 2.132
H27 1.036 0.810 3.052
H28 1.451 2.629 1.462

Angles: C1–Si2–C3 110°, C1–Si2–C4 111°, C1–Si2–C5 106°, C3–Si2–C4 111°, C3–Si2–C5 110°, C4–Si2–C5 109°, Si2–C5–C6 114°, Si2–C5–C12 112°, C6–C5–C12 105°, C5–C6–C7 105°, C6–C7–C8 103°, C7–C8–N9 115°, C7–C8–C12 105°, N9–C8–C12 110°, C8–N9–O10 117°, C8–N9–O11 118°, O10–N9–O11 125°, C5–C12–C8 108°, C5–C12–O13 128°, C8–C12–O13 124°

C8 [C@H]: H28, N9, C12 anticlockwise seen from C7